## Bond lengths and angles of C=C[C@H]1C[C@@H]1CCO, calculated (isolated molecules, atoms numbered as in the SMILES, hydrogens last)

bond: length (Å)
C1=C2: 1.333
C2-C3: 1.480
C3-C4: 1.500
C4-C5: 1.511
C5-C6: 1.506
C6-C7: 1.519
C7-O8: 1.418
C5-C3: 1.508
C1-H9: 1.081
C1-H10: 1.080
C2-H11: 1.085
C3-H12: 1.083
C4-H13: 1.080
C4-H14: 1.080
C5-H15: 1.084
C6-H16: 1.093
C6-H17: 1.093
C7-H18: 1.088
C7-H19: 1.096
O8-H20: 0.960

angle: value (degrees)
C1-C2-C3: 125.7
C2-C3-C4: 121.6
C2-C3-C5: 119.8
C4-C3-C5: 60.3
C3-C4-C5: 60.1
C4-C5-C6: 120.4
C4-C5-C3: 59.6
C6-C5-C3: 120.3
C5-C6-C7: 112.3
C6-C7-O8: 112.6